Distorted molecules: calculated positions (Å), displacements from the relaxed shape (Å), forces (kcal/mol/Å, ±0.2) and work on the way back, half of force times distance (kcal/mol); atoms in the order of the SMILES, hydrogens last

OC[C@H](F)c1ccc(F)cc1

atom x y z dx dy dz Fx Fy Fz work
O1 -2.206 2.269 1.900 0.007 0.139 -0.033 -29.9 -34.0 -4.4 2.4
C2 -1.603 1.425 0.956 0.070 0.103 0.043 -46.2 30.4 -52.8 1.2
C3 -0.383 0.805 1.357 -0.083 0.003 0.080 101.4 66.9 -193.8 11.9
F4 0.524 1.909 1.510 0.010 -0.016 0.047 3.6 -11.5 4.7 -0.2
C5 0.283 -0.148 0.153 0.000 -0.067 -0.063 -28.6 76.3 21.2 3.2
C6 0.090 -1.476 0.188 -0.051 -0.013 -0.122 -5.6 -19.0 71.3 4.1
C7 0.695 -2.393 -0.709 0.069 -0.095 -0.019 -25.2 82.8 35.4 5.1
C8 1.277 -1.736 -1.672 0.018 -0.015 0.103 24.8 51.6 -81.6 4.4
F9 1.666 -2.434 -2.752 -0.074 0.085 -0.010 14.4 0.7 -5.3 0.5
C10 1.380 -0.258 -1.815 -0.041 0.095 0.083 174.3 -264.9 -331.9 29.9
C11 0.943 0.471 -1.013 0.022 0.004 -0.119 -125.1 250.9 281.9 17.6
H12 -1.615 2.928 2.191 -0.024 0.085 0.100 28.2 22.0 4.8 -0.8
H13 -2.212 0.609 0.690 0.138 0.130 -0.088 -39.5 -25.3 11.7 4.9
H14 -1.618 1.897 -0.076 -0.017 0.037 -0.038 23.1 0.2 25.8 0.7
H15 -0.374 0.375 2.198 -0.033 0.089 -0.039 -5.2 -83.7 146.4 6.5
H16 -0.376 -1.775 1.149 -0.033 0.122 -0.026 2.3 -11.0 -21.5 0.4
H17 0.585 -3.382 -0.756 0.054 -0.010 -0.125 -11.2 -83.7 5.3 0.2
H18 1.939 0.051 -2.906 0.011 0.000 -0.144 -35.5 -17.3 76.9 5.7
H19 1.174 1.579 -1.055 0.127 0.041 -0.092 -19.9 -31.3 6.1 2.2

Sum of the work: 99.9 kcal/mol. Energy above the relaxed shape: 92.3 kcal/mol

C=CO[C@H](/C=C/[Si](C)(C)C)C(C)=O

atom x y z dx dy dz Fx Fy Fz work
C1 1.288 -4.254 1.226 0.040 -0.036 0.030 -43.7 -19.1 -40.6 1.1
C2 0.278 -3.999 0.379 0.036 -0.046 0.019 -24.6 46.6 -2.1 1.5
O3 -0.224 -2.692 -0.029 -0.042 0.047 0.045 13.1 -105.7 8.0 2.6
C4 0.471 -1.702 0.532 -0.027 -0.088 0.073 9.5 103.0 -144.7 9.9
C5 -0.316 -0.406 0.091 -0.033 -0.012 0.037 25.9 -14.0 10.2 0.2
C6 -0.107 0.798 0.643 0.024 -0.010 0.024 4.5 1.8 21.1 -0.3
Si7 -1.086 2.305 0.150 -0.026 -0.030 0.064 29.0 30.0 -23.0 1.6
C8 -2.161 1.875 -1.323 0.065 -0.010 -0.022 -65.0 31.9 24.1 2.5
C9 -2.052 3.023 1.618 -0.034 0.025 0.073 21.4 24.5 -32.0 1.2
C10 0.183 3.631 -0.511 0.018 0.010 -0.020 -17.7 -7.2 29.8 0.5
C11 1.935 -1.480 0.005 0.011 0.004 0.097 -83.2 -80.8 -133.1 7.1
C12 2.240 -1.944 -1.550 0.099 -0.052 -0.030 -146.5 75.7 50.5 10.0
O13 2.747 -1.003 0.649 -0.046 0.018 0.039 93.4 60.7 84.8 -0.1
H14 1.489 -5.291 1.424 0.042 -0.042 -0.012 4.3 0.2 4.6 -0.1
H15 1.864 -3.478 1.590 -0.010 -0.017 -0.053 28.7 25.6 21.0 0.9
H16 -0.433 -4.676 -0.033 -0.072 0.059 0.046 1.7 -18.1 -3.8 0.7
H17 0.575 -1.675 1.491 0.006 0.012 -0.055 4.7 -9.4 142.4 4.0
H18 -0.981 -0.561 -0.765 -0.011 -0.005 0.006 2.1 0.1 9.2 0.0
H19 0.648 0.891 1.478 0.057 0.011 0.046 -18.3 -5.7 -20.5 1.0
H20 -1.690 1.460 -2.187 -0.002 -0.041 -0.018 8.2 -3.0 -10.7 -0.1
H21 -2.968 1.191 -0.967 -0.023 0.063 0.020 14.3 -0.1 -7.7 0.2
H22 -2.824 2.795 -1.611 -0.034 0.032 0.011 34.7 -31.0 5.8 1.1
H23 -2.740 2.265 1.876 0.016 -0.009 -0.015 -20.2 -15.2 18.6 0.2
H24 -2.593 3.961 1.345 -0.047 0.045 0.065 9.2 -17.6 4.1 0.5
H25 -1.331 3.251 2.408 0.025 0.026 0.027 -7.6 -3.9 1.5 0.1
H26 -0.383 4.539 -0.773 -0.040 -0.006 -0.001 8.3 -7.3 -5.8 0.1
H27 0.897 3.914 0.270 0.014 0.054 -0.025 -4.4 0.5 2.6 0.0
H28 0.806 3.251 -1.307 0.080 -0.017 0.050 -4.3 -0.6 -12.5 0.5
H29 3.117 -1.622 -1.894 -0.009 -0.052 -0.052 79.7 29.4 -24.8 0.5
H30 2.072 -2.937 -1.637 0.012 0.039 -0.038 -3.8 -74.2 -3.8 1.4
H31 1.334 -1.476 -2.177 -0.035 -0.016 -0.020 46.9 -17.3 27.0 1.0

Sum of the work: 49.9 kcal/mol. Energy above the relaxed shape: 50.0 kcal/mol